## Reaction thermochemistry (calculated, gas phase, 298.15 K, ±0.8 kcal/mol)

| reaction | type | ΔH (kcal/mol) | Gibbs energy of reaction (kcal/mol) |
| --- | --- | --- | --- |
| ethane, CC + CN(C=NOC(N)=O)c1cc(NO)nnc1C=O ⇌ CC(=O)c1nnc(NO)cc1N(C)C=NOC(N)=O + methane, C | reverse of the exchange of groups with methane | -11.2 | -9.3 |
| CC(C)c1cccc2ccc([N+](=O)[O-])cc12 ⇌ O=[N+]([O-])c1ccc2cccc(C3CC3)c2c1 + hydrogen, [H][H] | reverse of the opening of the three-membered ring with hydrogen | 35.9 | 27.6 |
| CS(=O)(=O)c1ccnc(C(O)Cl)c1 + hydrogen chloride, Cl ⇌ CS(=O)(=O)c1ccnc(CO)c1 + chlorine, ClCl | reverse of the chlorination of a saturated carbon | 33.1 | 32.1 |
| CCCC(Cl)C(C)C#N + hydrogen chloride, Cl ⇌ CCCCC(C)C#N + chlorine, ClCl | reverse of the chlorination of a saturated carbon | 29.8 | 28.9 |
| SCC=NC(Cl)Cc1ccccc1 + hydrogen chloride, Cl ⇌ SCC=NCCc1ccccc1 + chlorine, ClCl | reverse of the chlorination of a saturated carbon | 31.3 | 30.8 |
| COC(=O)n1nnc([Si](C)(CNO)CC(=O)OC(O)Cl)n1 + hydrogen chloride, Cl ⇌ COC(=O)n1nnc([Si](C)(CNO)CC(=O)OCO)n1 + chlorine, ClCl | reverse of the chlorination of a saturated carbon | 29.3 | 28.0 |
| CC(C)C(=S)CS(=O)(=O)CCl + hydrogen chloride, Cl ⇌ CC(C)C(=S)CS(C)(=O)=O + chlorine, ClCl | reverse of the chlorination of a saturated carbon | 22.7 | 21.8 |
| N#CC1(O)C(B(O)O)CCC1C1CO1 ⇌ O=C1C(B(O)O)CCC1C1CO1 + hydrogen cyanide, C#N | reverse of the addition of hydrogen cyanide to the carbonyl group | 5.9 | -4.9 |